# Computed conformers (isolated molecules, atoms numbered as in the SMILES, hydrogens last, ±0.1 kcal/mol)

## CC(C)COc1cccc(C2CC2)c1

conformer: shape | energy above the lowest (kcal/mol)
1: C1-C2-C4-O5 61°; C2-C4-O5-C6 -179°; C4-O5-C6-C7 0°; C9-C10-C11-C12 145° | 0.00
2: C1-C2-C4-O5 175°; C2-C4-O5-C6 179°; C4-O5-C6-C7 0°; C9-C10-C11-C12 35° | 0.01
3: C1-C2-C4-O5 62°; C2-C4-O5-C6 -180°; C4-O5-C6-C7 0°; C9-C10-C11-C12 -35° | 0.31
4: C1-C2-C4-O5 -176°; C2-C4-O5-C6 -179°; C4-O5-C6-C7 179°; C9-C10-C11-C12 -126° | 1.01
5: C1-C2-C4-O5 61°; C2-C4-O5-C6 -179°; C4-O5-C6-C7 -1°; C9-C10-C11-C12 -56° | 1.07

## C#Cc1cccc(NCC(C)=O)c1

1: C6-C7-N8-C9 161°; C7-N8-C9-C10 -158°; N8-C9-C10-C11 -171° | 0.00
2: C6-C7-N8-C9 -21°; C7-N8-C9-C10 -159°; N8-C9-C10-C11 -170° | 0.28
3: C6-C7-N8-C9 16°; C7-N8-C9-C10 -79°; N8-C9-C10-C11 -28° | 1.68
4: C6-C7-N8-C9 -166°; C7-N8-C9-C10 -79°; N8-C9-C10-C11 -26° | 1.81

## CO/N=C/[C@H]1COCC[C@]1(CN)N(O)Cc1cscn1

1: C1-O2-N3-C4 176°; N3-C4-C5-C6 145°; C9-C10-C11-N12 179°; C10-C11-N12-H34 56°; C9-C10-N13-O14 -68°; C4 on C5 equatorial; C11 on C10 axial; N13 on C10 equatorial; hydrogen bond O14-H···N3 2.05 Å | 0.00
2: C1-O2-N3-C4 -177°; N3-C4-C5-C6 106°; C9-C10-C11-N12 -65°; C10-C11-N12-H34 -54°; C9-C10-N13-O14 169°; C4 on C5 equatorial; C11 on C10 axial; N13 on C10 equatorial; hydrogen bond O14-H···N20 1.98 Å | 2.95
3: C1-O2-N3-C4 175°; N3-C4-C5-C6 121°; C9-C10-C11-N12 166°; C10-C11-N12-H34 66°; C9-C10-N13-O14 176°; hydrogen bond N12-H···O14 2.22 Å | 5.92
4: C1-O2-N3-C4 177°; N3-C4-C5-C6 133°; C9-C10-C11-N12 -179°; C10-C11-N12-H34 160°; C9-C10-N13-O14 -164°; C4 on C5 axial; C11 on C10 equatorial; N13 on C10 axial; hydrogen bond O14-H···N12 1.88 Å | 6.71
5: C1-O2-N3-C4 180°; N3-C4-C5-C6 -14°; C9-C10-C11-N12 70°; C10-C11-N12-H34 -58°; C9-C10-N13-O14 -53°; C4 on C5 equatorial; C11 on C10 axial; N13 on C10 equatorial | 8.03

## CO/N=C/[C@H]1COCC[C@@]1(CN)N(O)Cc1cscn1

1: C1-O2-N3-C4 178°; N3-C4-C5-C6 133°; C9-C10-C11-N12 47°; C10-C11-N12-H34 -160°; C9-C10-N13-O14 178°; C4 on C5 axial; C11 on C10 axial; N13 on C10 equatorial; hydrogen bond O14-H···N3 2.06 Å | 0.00
2: C1-O2-N3-C4 -171°; N3-C4-C5-C6 119°; C9-C10-C11-N12 63°; C10-C11-N12-H34 -80°; C9-C10-N13-O14 -51°; C4 on C5 axial; C11 on C10 axial; N13 on C10 equatorial; hydrogen bond O14-H···N12 1.97 Å | 0.64
3: C1-O2-N3-C4 -178°; N3-C4-C5-C6 99°; C9-C10-C11-N12 178°; C10-C11-N12-H34 -164°; C9-C10-N13-O14 171°; C4 on C5 axial; C11 on C10 axial; N13 on C10 equatorial; hydrogen bond O14-H···N12 1.92 Å | 2.93
4: C1-O2-N3-C4 177°; N3-C4-C5-C6 115°; C9-C10-C11-N12 69°; C10-C11-N12-H34 53°; C9-C10-N13-O14 55°; C4 on C5 axial; C11 on C10 axial; N13 on C10 equatorial | 3.70
5: C1-O2-N3-C4 179°; N3-C4-C5-C6 108°; C9-C10-C11-N12 -62°; C10-C11-N12-H34 164°; C9-C10-N13-O14 -179°; C4 on C5 axial; C11 on C10 axial; N13 on C10 equatorial; hydrogen bond O14-H···N20 2.15 Å | 6.76

## CO/N=C\[C@H]1COCC[C@]1(CN)N(O)Cc1cscn1

1: C1-O2-N3-C4 -179°; N3-C4-C5-C6 -42°; C9-C10-C11-N12 -64°; C10-C11-N12-H34 -35°; C9-C10-N13-O14 -67°; C4 on C5 equatorial; C11 on C10 axial; N13 on C10 equatorial; hydrogen bond O14-H···N20 2.03 Å | 0.00
2: C1-O2-N3-C4 177°; N3-C4-C5-C6 74°; C9-C10-C11-N12 68°; C10-C11-N12-H34 76°; C9-C10-N13-O14 -177°; C4 on C5 equatorial; C11 on C10 axial; N13 on C10 equatorial; hydrogen bond O14-H···N20 2.05 Å | 0.66
3: C1-O2-N3-C4 -175°; N3-C4-C5-C6 122°; C9-C10-C11-N12 76°; C10-C11-N12-H34 -53°; C9-C10-N13-O14 -178°; hydrogen bond O14-H···O2 1.96 Å | 0.82
4: C1-O2-N3-C4 177°; N3-C4-C5-C6 114°; C9-C10-C11-N12 179°; C10-C11-N12-H34 175°; C9-C10-N13-O14 55° | 0.90

## CO/N=C\[C@H]1COCC[C@@]1(CN)N(O)Cc1cscn1

1: C1-O2-N3-C4 171°; N3-C4-C5-C6 114°; C9-C10-C11-N12 -162°; C10-C11-N12-H34 -163°; C9-C10-N13-O14 -62°; C4 on C5 axial; C11 on C10 axial; N13 on C10 equatorial | 0.00
2: C1-O2-N3-C4 179°; N3-C4-C5-C6 107°; C9-C10-C11-N12 57°; C10-C11-N12-H34 55°; C9-C10-N13-O14 49°; C4 on C5 axial; C11 on C10 axial; N13 on C10 equatorial; hydrogen bond O14-H···N20 2.02 Å | 0.05
3: C1-O2-N3-C4 -179°; N3-C4-C5-C6 111°; C9-C10-C11-N12 68°; C10-C11-N12-H34 -66°; C9-C10-N13-O14 53°; C4 on C5 axial; C11 on C10 axial; N13 on C10 equatorial | 0.23
4: C1-O2-N3-C4 178°; N3-C4-C5-C6 112°; C9-C10-C11-N12 57°; C10-C11-N12-H34 179°; C9-C10-N13-O14 52°; C4 on C5 axial; C11 on C10 axial; N13 on C10 equatorial | 2.17
5: C1-O2-N3-C4 -180°; N3-C4-C5-C6 113°; C9-C10-C11-N12 -43°; C10-C11-N12-H34 -167°; C9-C10-N13-O14 58°; C4 on C5 axial; C11 on C10 axial; N13 on C10 equatorial | 5.46